Calculated bonds broken and formed (isolated molecules, 298.15 K, bond dissociation enthalpies in kJ/mol, machine-learned potential, ±1.9 kJ/mol)

CSC=CCCN + N → CSN + C=CCCN
Broken: S-C in CSC=CCCN 359, N-H in N 449
Formed: S-N in CSN 281, C-H in C=CCCN 465
ΔH = 808 - 746 = 62 kJ/mol